## Conformers of C#C[C@@]1(N(C)CO[Si](C)(C)C)O[C@@H](C(=O)OC)N[C@](Cl)(SC)[C@@H]1N (calculated, gas phase, atoms numbered as in the SMILES, hydrogens last, from a machine-learned potential, ±0.1 kcal/mol)

conformer  shape                                                                                                                                                                                                                        relative energy (kcal/mol)
1          C2-C3-N4-C5 -57°; C3-N4-C6-O7 -70°; N4-C6-O7-Si8 139°; C6-O7-Si8-C9 -51°; O12-C13-C14-O15 -92°; C2 on C3 equatorial; N4 on C3 axial; C14 on C13 equatorial; Cl20 on C19 equatorial; S21 on C19 axial; N24 on C23 equatorial  0.00
2          C2-C3-N4-C5 -50°; C3-N4-C6-O7 -69°; N4-C6-O7-Si8 135°; C6-O7-Si8-C9 -81°; O12-C13-C14-O15 -66°                                                                                                                               2.08
3          C2-C3-N4-C5 -58°; C3-N4-C6-O7 169°; N4-C6-O7-Si8 -95°; C6-O7-Si8-C9 -59°; O12-C13-C14-O15 -73°                                                                                                                               2.54
4          C2-C3-N4-C5 162°; C3-N4-C6-O7 135°; N4-C6-O7-Si8 159°; C6-O7-Si8-C9 175°; O12-C13-C14-O15 128°                                                                                                                               9.62